Computed proton affinities (gas phase, 298.15 K, from a machine-learned potential, ±2 kJ/mol)

CC(=O)Oc1cccc(S(=O)(=O)NCN)c1

ion formed: atom | proton affinity (kJ/mol)
- CC(=O)Oc1cccc(S(=O)(=O)NC[NH3+])c1: N | 944.6
- CC(=O)Oc1cccc(S(=O)(=[OH+])NCN)c1: O | 844.9

CC(CN)CCC1CC1

- CC(C[NH3+])CCC1CC1: N | 931.1

COCNC(=O)C(C[N+](=O)[O-])N(C)C

- COCNC(=O)C(C[N+](=O)[O-])[NH+](C)C: N | 929.3
- COCNC(=[OH+])C(C[N+](=O)[O-])N(C)C: O | 904.1